**Conformers (calculated, gas phase, atoms numbered as in the SMILES, hydrogens last, from a machine-learned potential, ±0.4 kJ/mol)**

**O=C1CC[C@H](O)C[C@@H]1[N+](=O)[O-]**

conformer,shape,relative energy (kJ/mol)
1,C4-C5-O6-H17 -173°; C7-C8-N9-O10 -140°,0.0
2,C4-C5-O6-H17 179°; C7-C8-N9-O10 148°,6.5
3,C4-C5-O6-H17 -75°; C7-C8-N9-O10 -73°; hydrogen bond O6-H···O10 1.95 Å,8.3
4,C4-C5-O6-H17 -64°; C7-C8-N9-O10 -50°; hydrogen bond O6-H···O10 2.08 Å,19.1

**N#C[C@H]1C=C1C(=O)O**

conformer,shape,relative energy (kJ/mol)
1,C4-C5-C6-O7 -3°; C5-C6-O8-H11 -179°,0.0
2,C4-C5-C6-O7 179°; C5-C6-O8-H11 180°,0.5
3,C4-C5-C6-O7 -19°; C5-C6-O8-H11 -2°,15.1
4,C4-C5-C6-O7 -163°; C5-C6-O8-H11 3°,18.6

**C#C[C@H]1CCC=C[C@H]1N(C)C**

conformer,shape,relative energy (kJ/mol)
1,C7-C8-N9-C10 -69°,0.0
2,C7-C8-N9-C10 75°,2.8
3,C7-C8-N9-C10 -140°,3.4
4,C7-C8-N9-C10 63°,4.6

**N#C[C@H]1C[C@H](N)CCCCN1**

conformer,shape,relative energy (kJ/mol)
1,C4-C5-N6-H16 69°,0.0
2,C4-C5-N6-H16 166°,2.4
3,C4-C5-N6-H16 -58°,3.4
4,C4-C5-N6-H16 -58°,6.7
5,C4-C5-N6-H16 -66°,9.7

**C=CCC[C@H](O)c1ccco1**

conformer,shape,relative energy (kJ/mol)
1,C1-C2-C3-C4 -121°; C2-C3-C4-C5 63°; C3-C4-C5-O6 -176°; C4-C5-O6-H20 -67°; C4-C5-C7-C8 -120°,0.0
2,C1-C2-C3-C4 118°; C2-C3-C4-C5 179°; C3-C4-C5-O6 -60°; C4-C5-O6-H20 -176°; C4-C5-C7-C8 5°,1.5
3,C1-C2-C3-C4 114°; C2-C3-C4-C5 -66°; C3-C4-C5-O6 -59°; C4-C5-O6-H20 -73°; C4-C5-C7-C8 -117°,1.8
4,C1-C2-C3-C4 -118°; C2-C3-C4-C5 -180°; C3-C4-C5-O6 -174°; C4-C5-O6-H20 -68°; C4-C5-C7-C8 -121°,2.5
5,C1-C2-C3-C4 -111°; C2-C3-C4-C5 -59°; C3-C4-C5-O6 -55°; C4-C5-O6-H20 -172°; C4-C5-C7-C8 -2°,2.8

**CO/N=C/C=C/C(C)C**

conformer,shape,relative energy (kJ/mol)
1,C1-O2-N3-C4 180°; N3-C4-C5-C6 -180°; C5-C6-C7-C8 -119°,0.0
2,C1-O2-N3-C4 -179°; N3-C4-C5-C6 -179°; C5-C6-C7-C8 3°,0.9
3,C1-O2-N3-C4 180°; N3-C4-C5-C6 0°; C5-C6-C7-C8 -118°,13.8
4,C1-O2-N3-C4 -180°; N3-C4-C5-C6 3°; C5-C6-C7-C8 2°,15.0